# Conformers (calculated, isolated molecules, atoms numbered as in the SMILES, hydrogens last, ±0.1 kcal/mol)

## CC(=O)[C@@H](O)/C=C/Cl

conformer: shape | relative energy (kcal/mol)
1: C1-C2-C4-O5 -178°; C2-C4-O5-H13 -3°; C2-C4-C6-C7 -116°; hydrogen bond O5-H···O3 1.97 Å | 0.00
2: C1-C2-C4-O5 -179°; C2-C4-O5-H13 -2°; C2-C4-C6-C7 115°; hydrogen bond O5-H···O3 1.97 Å | 0.35
3: C1-C2-C4-O5 180°; C2-C4-O5-H13 -1°; C2-C4-C6-C7 114°; hydrogen bond O5-H···O3 1.97 Å | 0.37
4: C1-C2-C4-O5 177°; C2-C4-O5-H13 0°; C2-C4-C6-C7 115°; hydrogen bond O5-H···O3 1.97 Å | 0.41
5: C1-C2-C4-O5 160°; C2-C4-O5-H13 23°; C2-C4-C6-C7 -15°; hydrogen bond O5-H···O3 2.07 Å | 2.48

## CC(=O)[C@@H](O)/C=C/O

1: C1-C2-C4-O5 -179°; C2-C4-O5-H13 -3°; C2-C4-C6-C7 120°; C6-C7-O8-H16 -2°; hydrogen bond O5-H···O3 1.98 Å | 0.00
2: C1-C2-C4-O5 171°; C2-C4-O5-H13 5°; C2-C4-C6-C7 121°; C6-C7-O8-H16 -2°; hydrogen bond O5-H···O3 1.98 Å | 0.17
3: C1-C2-C4-O5 -178°; C2-C4-O5-H13 -3°; C2-C4-C6-C7 -113°; C6-C7-O8-H16 177°; hydrogen bond O5-H···O3 1.96 Å | 0.98
4: C1-C2-C4-O5 -179°; C2-C4-O5-H13 -3°; C2-C4-C6-C7 121°; C6-C7-O8-H16 -174°; hydrogen bond O5-H···O3 1.98 Å | 1.16

## CC(=O)[C@@H](O)/C=C\O

1: C1-C2-C4-O5 -178°; C2-C4-O5-H13 -4°; C2-C4-C6-C7 -116°; C6-C7-O8-H16 -2°; hydrogen bond O5-H···O3 1.92 Å; hydrogen bond O8-H···O5 1.83 Å | 0.00
2: C1-C2-C4-O5 171°; C2-C4-O5-H13 5°; C2-C4-C6-C7 98°; C6-C7-O8-H16 170°; hydrogen bond O5-H···O3 1.98 Å | 4.01
3: C1-C2-C4-O5 136°; C2-C4-O5-H13 62°; C2-C4-C6-C7 -60°; C6-C7-O8-H16 17°; hydrogen bond O8-H···O3 1.79 Å | 4.38
4: C1-C2-C4-O5 -36°; C2-C4-O5-H13 -74°; C2-C4-C6-C7 -109°; C6-C7-O8-H16 -5°; hydrogen bond O8-H···O5 1.85 Å | 4.65

## CC(=O)[C@@H](O)/C=C/Oc1ccccc1

1: C1-C2-C4-O5 179°; C2-C4-O5-H19 -1°; C2-C4-C6-C7 116°; C6-C7-O8-C9 -151°; C7-O8-C9-C10 28°; hydrogen bond O5-H···O3 1.98 Å | 0.00
2: C1-C2-C4-O5 -178°; C2-C4-O5-H19 -3°; C2-C4-C6-C7 -110°; C6-C7-O8-C9 152°; C7-O8-C9-C10 155°; hydrogen bond O5-H···O3 1.96 Å | 0.01
3: C1-C2-C4-O5 -179°; C2-C4-O5-H19 -3°; C2-C4-C6-C7 119°; C6-C7-O8-C9 -147°; C7-O8-C9-C10 28°; hydrogen bond O5-H···O3 1.97 Å | 0.03
4: C1-C2-C4-O5 -179°; C2-C4-O5-H19 -2°; C2-C4-C6-C7 -117°; C6-C7-O8-C9 -154°; C7-O8-C9-C10 27°; hydrogen bond O5-H···O3 1.96 Å | 0.21
5: C1-C2-C4-O5 -179°; C2-C4-O5-H19 -2°; C2-C4-C6-C7 122°; C6-C7-O8-C9 -2°; C7-O8-C9-C10 102°; hydrogen bond O5-H···O3 1.98 Å | 0.34

## CC(=O)[C@@H](O)/C=C\Oc1ccccc1

1: C1-C2-C4-O5 -178°; C2-C4-O5-H19 -4°; C2-C4-C6-C7 98°; C6-C7-O8-C9 149°; C7-O8-C9-C10 151°; hydrogen bond O5-H···O3 1.98 Å | 0.00
2: C1-C2-C4-O5 176°; C2-C4-O5-H19 0°; C2-C4-C6-C7 96°; C6-C7-O8-C9 151°; C7-O8-C9-C10 -29°; hydrogen bond O5-H···O3 1.97 Å | 0.09
3: C1-C2-C4-O5 177°; C2-C4-O5-H19 1°; C2-C4-C6-C7 91°; C6-C7-O8-C9 -147°; C7-O8-C9-C10 -158°; hydrogen bond O5-H···O3 1.97 Å | 0.45
4: C1-C2-C4-O5 174°; C2-C4-O5-H19 4°; C2-C4-C6-C7 90°; C6-C7-O8-C9 -149°; C7-O8-C9-C10 25°; hydrogen bond O5-H···O3 1.97 Å | 0.50
5: C1-C2-C4-O5 169°; C2-C4-O5-H19 7°; C2-C4-C6-C7 95°; C6-C7-O8-C9 -150°; C7-O8-C9-C10 -156°; hydrogen bond O5-H···O3 1.98 Å | 0.62

## CC(=O)[C@@H](O)/C=C\c1ccc(C#N)cc1

1: C1-C2-C4-O5 -178°; C2-C4-O5-H20 -4°; C2-C4-C6-C7 141°; C6-C7-C8-C9 -142°; hydrogen bond O5-H···O3 1.98 Å | 0.00
2: C1-C2-C4-O5 179°; C2-C4-O5-H20 -1°; C2-C4-C6-C7 142°; C6-C7-C8-C9 -143°; hydrogen bond O5-H···O3 1.98 Å | 0.02
3: C1-C2-C4-O5 -173°; C2-C4-O5-H20 -18°; C2-C4-C6-C7 -42°; C6-C7-C8-C9 143°; hydrogen bond O5-H···O3 2.01 Å | 1.84
4: C1-C2-C4-O5 -26°; C2-C4-O5-H20 177°; C2-C4-C6-C7 108°; C6-C7-C8-C9 141° | 2.04